Relaxed molecules: calculated positions (Å); atoms in no particular order

atom,x (Å),y (Å),z (Å)
H1,1.519,2.068,-0.531
H2,0.342,-2.158,1.129
C3,-0.637,-1.839,0.806
H4,-1.842,-0.323,-0.059
S5,1.710,0.102,0.520
H6,-1.469,-2.509,0.943
N7,0.117,0.342,0.025
O8,-1.416,1.683,-1.008
C9,-0.865,-0.646,0.263
H10,2.143,-0.621,-0.530
O11,0.684,2.396,-0.894
C12,-0.283,1.505,-0.663

Bonds of each atom but hydrogen, with their lengths:
C3: H2 1.079, H6 1.077, C9 1.330
S5: N7 1.685, H10 1.346
N7: S5 1.685, C9 1.413, C12 1.409
O8: C12 1.198
C9: C3 1.330, H4 1.078, N7 1.413
O11: H1 0.968, C12 1.335
C12: N7 1.409, O8 1.198, O11 1.335

Double bonds: C3=C9, O8=C12

SMILES: C=CN(S)C(=O)O

Atoms in the order of the SMILES: C3, C9, N7, S5, C12, O8, O11


atom,x (Å),y (Å),z (Å)
H1,0.028,-3.003,0.656
H2,0.500,1.875,1.112
C3,-0.844,-2.356,0.603
C4,0.500,1.441,-0.994
H5,-0.196,1.049,-1.744
H6,-1.157,-0.095,1.979
N7,1.761,0.698,-0.943
B8,-0.627,0.031,0.910
H9,2.265,0.807,-1.813
H10,-1.056,2.078,0.361
H11,0.734,2.467,-1.281
O12,-0.433,-1.071,0.155
H13,-1.549,-2.767,-0.114
H14,-1.313,-2.292,1.584
C15,-0.172,1.428,0.371
H16,1.557,-0.288,-0.845

Bonds of each atom but hydrogen, with their lengths:
C3: H1 1.087, O12 1.422, H13 1.086, H14 1.089
C4: H5 1.096, N7 1.465, H11 1.091, C15 1.522
N7: C4 1.465, H9 1.011, H16 1.012
B8: H6 1.200, O12 1.350, C15 1.565
O12: C3 1.422, B8 1.350
C15: H2 1.096, C4 1.522, B8 1.565, H10 1.097

SMILES: COBCCN

Atoms in the order of the SMILES: C3, O12, B8, C15, C4, N7